Computed bond lengths and angles of CC(=O)N[C@@H]1N[C@H]1O (gas phase, atoms numbered as in the SMILES, hydrogens last)

{"bond": "C1-C2", "length_angstrom": 1.507}
{"bond": "C2=O3", "length_angstrom": 1.219}
{"bond": "C2-N4", "length_angstrom": 1.360}
{"bond": "N4-C5", "length_angstrom": 1.422}
{"bond": "C5-N6", "length_angstrom": 1.463}
{"bond": "N6-C7", "length_angstrom": 1.451}
{"bond": "C7-O8", "length_angstrom": 1.388}
{"bond": "C7-C5", "length_angstrom": 1.474}
{"bond": "C1-H9", "length_angstrom": 1.085}
{"bond": "C1-H10", "length_angstrom": 1.088}
{"bond": "C1-H11", "length_angstrom": 1.089}
{"bond": "N4-H12", "length_angstrom": 1.004}
{"bond": "C5-H13", "length_angstrom": 1.082}
{"bond": "N6-H14", "length_angstrom": 1.014}
{"bond": "C7-H15", "length_angstrom": 1.083}
{"bond": "O8-H16", "length_angstrom": 0.961}

{"angle": "C1-C2-O3", "value_degrees": 123.0}
{"angle": "C1-C2-N4", "value_degrees": 115.6}
{"angle": "O3-C2-N4", "value_degrees": 121.4}
{"angle": "C2-N4-C5", "value_degrees": 120.4}
{"angle": "N4-C5-N6", "value_degrees": 113.8}
{"angle": "N4-C5-C7", "value_degrees": 121.0}
{"angle": "N6-C5-C7", "value_degrees": 59.2}
{"angle": "C5-N6-C7", "value_degrees": 60.8}
{"angle": "N6-C7-O8", "value_degrees": 115.6}
{"angle": "N6-C7-C5", "value_degrees": 60.0}
{"angle": "O8-C7-C5", "value_degrees": 118.3}